## Computed tautomeric equilibria (isolated molecules, 298.15 K, ±0.02 eV)

tautomer A	tautomer B	ΔH (A to B) (eV)	ΔG (A to B) (eV)
O=C(OCBr)C(O)C1CC1	OC(=C1CC1)C(O)OCBr	1.305	1.293
O=C(OCBr)C(O)C1CC1	OC(OCBr)=C(O)C1CC1	0.973	0.978
O=C(OCBr)C(O)C1CC1	O=C(C1CC1)C(O)OCBr	0.261	0.264
CC(=O)OCC(N)CC(=O)O	CC(=O)OCC(N)C=C(O)O	0.929	0.940
CC(=O)OCC(N)CC(=O)O	C=C(O)OCC(N)C=C(O)O	2.052	2.101
CC(=O)OCC(N)CC(=O)O	C=C(O)OCC(N)CC(=O)O	1.149	1.209
N#CCNC(=O)c1cccc(CN)c1	N#CCN=C(O)c1cccc(CN)c1	0.571	0.579
N#CCC(=O)C=CC(O)c1ccc(N)cc1	N#CC=C(O)C=CC(O)c1ccc(N)cc1	0.055	0.061
C=CCC=CC(=O)CC(=O)O	CC=CC=CC(=O)C=C(O)O	-0.038	0.007
C=CCC=CC(=O)CC(=O)O	C=CC=CCC(=O)C=C(O)O	0.099	0.147
C=CCC=CC(=O)CC(=O)O	C=CC=CC=C(O)CC(=O)O	0.068	0.094
C=CCC=CC(=O)CC(=O)O	CC=CC=CC(O)=CC(=O)O	-0.485	-0.442
Sc1ccc2c(S)c[nH]c2c1	S=C1C=CC2C(=S)CN=C2C1	1.685	1.734
Sc1ccc2c(S)c[nH]c2c1	S=C1CC=C2C(S)=CN=C2C1	1.638	1.655
Sc1ccc2c(S)c[nH]c2c1	S=C1CN=C2C=C(S)C=CC12	1.653	1.695
Nc1nc([N+](=O)[O-])c[nH]1	NC1=NC(=[N+]([O-])O)C=N1	0.411	0.427
Nc1nc([N+](=O)[O-])c[nH]1	NC1=NC([N+](=O)[O-])C=N1	0.452	0.439
Nc1nc([N+](=O)[O-])c[nH]1	N=C1N=CC([N+](=O)[O-])N1	0.563	0.561
Nc1nc([N+](=O)[O-])c[nH]1	Nc1ncc([N+](=O)[O-])[nH]1	-0.050	-0.041
CC(C=NO)(c1nc(S)n[nH]1)S(N)(=O)=O	CC(CN=O)(c1n[nH]c(S)n1)S(N)(=O)=O	0.634	0.624
CC(C=NO)(c1nc(S)n[nH]1)S(N)(=O)=O	CC(C=NO)(c1n[nH]c(S)n1)S(N)(=O)=O	0.108	0.085
CC(C=NO)(c1nc(S)n[nH]1)S(N)(=O)=O	CC(C=NO)(c1n[nH]c(=S)[nH]1)S(N)(=O)=O	-0.127	-0.112
CC(C=NO)(c1nc(S)n[nH]1)S(N)(=O)=O	CC(CN=O)(c1nc(=S)[nH][nH]1)S(N)(=O)=O	1.298	1.309
O=C(O)Nc1ncsn1	O=C(O)N=c1ncs[nH]1	0.743	0.746
O=C(O)Nc1ncsn1	OC(O)=Nc1ncsn1	0.501	0.516
C=CSC(C=C)[N+](=O)[O-]	C=CSC(C=C)=[N+]([O-])O	0.284	0.310
[N-]=[N+]=Cc1ccc(O)cc1	[N-]=[NH+]C=C1C=CC(=O)C=C1	1.953	1.947
[N-]=[N+]=Cc1ccc(O)cc1	[N-]=[N+]=CC1=CCC(=O)C=C1	0.775	0.747